Geometry and vibrations (calculated, gas phase, Å, at the energy minimum)

CC(C)CNCC=O, C6H13NO:

21
CC(C)CNCC=O
C -0.017 -0.334 -0.189
H 0.780 0.384 -2.700
H -1.182 0.814 0.998
H -1.949 -1.017 2.466
H 2.638 1.861 0.208
H -3.651 -1.884 0.804
H 2.148 -0.384 -1.890
H 1.562 1.220 1.460
H 0.568 -1.252 -0.068
H 2.189 1.342 -2.240
H 2.625 0.135 0.567
C 1.541 0.523 -1.932
N -0.695 -0.071 1.078
H -0.727 -0.501 -1.010
C 0.919 0.803 -0.570
H -1.213 -2.079 1.294
C -1.660 -1.089 1.411
C -2.948 -1.049 0.620
O -3.239 -0.158 -0.140
H 0.314 1.713 -0.649
C 1.996 1.024 0.483

Frequencies (harmonic, cm-1): 40, 66, 137, 144, 207, 216, 247, 255, 330, 380, 442, 463, 703, 730, 812, 848, 881, 933, 944, 965, 986, 1036, 1098, 1164, 1179, 1207, 1211, 1262, 1310, 1343, 1361, 1378, 1404, 1405, 1413, 1425, 1457, 1494, 1495, 1508, 1514, 1515, 1520, 1782, 2918, 2979, 3005, 3012, 3027, 3030, 3036, 3063, 3097, 3102, 3114, 3134, 3503
Zero-point energy: 5.098 eV
Entropy at 298.15 K (vibrations below 60 cm^-1 counted as 60): 405.6 J/(mol K)
Rotational constants (GHz): 3.999, 0.976, 0.862

C/N=C(/COC)[C@@H]1CO1, C6H11NO2:

20
C/N=C(/COC)[C@@H]1CO1
C -0.673 1.925 -0.539
C -0.191 -0.310 0.677
C -2.070 -0.757 2.015
H 2.767 -0.080 -1.903
H -1.288 2.815 -0.503
C -0.475 1.157 0.699
O 0.801 -0.548 -1.460
H -2.653 -0.001 1.488
H 1.175 -1.830 0.126
H 2.336 -1.798 -2.073
O 0.549 2.012 0.189
H 1.900 -0.199 0.247
H -2.704 -1.623 2.187
C 1.023 -0.768 -0.080
N -0.887 -1.189 1.281
H -0.598 1.405 -1.483
H -1.782 -0.357 2.990
C 1.977 -0.773 -2.205
H 1.735 -0.612 -3.251
H -0.943 1.532 1.601

Frequencies (harmonic, cm-1): 53, 70, 91, 104, 153, 223, 245, 282, 301, 326, 370, 481, 588, 651, 797, 877, 907, 970, 996, 1026, 1066, 1106, 1114, 1153, 1163, 1174, 1184, 1188, 1230, 1260, 1281, 1317, 1411, 1424, 1435, 1478, 1492, 1499, 1502, 1513, 1521, 1526, 1717, 2998, 3006, 3020, 3057, 3068, 3088, 3122, 3133, 3140, 3151, 3233
Zero-point energy: 4.605 eV
Entropy at 298.15 K (vibrations below 60 cm^-1 counted as 60): 418.6 J/(mol K)
Rotational constants (GHz): 2.221, 1.246, 0.892

C/N=C(\COC)[C@@H]1CO1, C6H11NO2:

20
C/N=C(\COC)[C@@H]1CO1
H 0.036 2.023 -0.074
H -2.720 1.396 0.187
H -0.171 -1.431 2.339
H -0.370 -0.331 -1.805
C 0.341 -0.458 -0.986
C 0.654 1.878 -0.964
C 1.860 -1.267 1.495
H -1.989 0.663 -1.249
H 2.333 -1.379 2.462
C 0.396 -1.294 1.428
C -2.412 0.455 -0.266
O 1.274 0.610 -0.969
C -0.368 -0.609 0.347
H 1.449 2.618 -0.969
H 0.032 2.013 -1.854
O 1.176 -2.429 1.026
H 0.918 -1.361 -1.168
H 2.413 -0.722 0.742
H -3.312 -0.147 -0.389
N -1.541 -0.228 0.668

Frequencies (harmonic, cm-1): 64, 77, 96, 148, 189, 215, 235, 287, 316, 362, 444, 460, 551, 678, 792, 849, 891, 944, 966, 1021, 1078, 1108, 1125, 1145, 1154, 1164, 1184, 1185, 1222, 1267, 1296, 1318, 1394, 1422, 1441, 1478, 1494, 1496, 1503, 1517, 1527, 1533, 1715, 3000, 3032, 3050, 3062, 3111, 3114, 3120, 3125, 3144, 3171, 3222
Zero-point energy: 4.619 eV
Entropy at 298.15 K (vibrations below 60 cm^-1 counted as 60): 410.9 J/(mol K)
Rotational constants (GHz): 2.130, 1.352, 0.952